## Computed proton affinities (isolated molecules, 298.15 K, ±1.8 kJ/mol)

### C=CC1=CC1C=O

ion formed: atom | proton affinity (kJ/mol)
- C=CC1=CC1C=[OH+]: O | 843

### COCC(C)CS

- C[OH+]CC(C)CS: O | 866

### CC(C)C=CC#N

- CC(C)C=CC#[NH+]: N | 815

### NCc1cscc1S

- [NH3+]Cc1cscc1S: N | 931

### NCn1cnnn1

- NCn1c[nH+]nn1: N | 891
- NCn1cn[nH+]n1: N | 885
- NCn1cnn[nH+]1: N | 831
- [NH3+]Cn1cnnn1: N | 824

### O=CC1CCOCC1

- O=CC1CC[OH+]CC1: O | 845
- [OH+]=CC1CCOCC1: O | 788

### CCC(N)C(=O)O

- CCC([NH3+])C(=O)O: N | 909

### C1COC(C2CC2)=N1

- C1COC(C2CC2)=[NH+]1: N | 954